**Bond lengths and angles of NNc1ccc(N)c(NC(=O)[C@@]23CCCS[C@@H]2O[C@H](F)N3)c1, calculated (gas phase, atoms numbered as in the SMILES, hydrogens last)**

bond	length (Å)
N1-N2	1.412
N2-C3	1.406
C3:C4	1.393
C4:C5	1.389
C5:C6	1.394
C6-N7	1.400
C6:C8	1.403
C8-N9	1.416
N9-C10	1.347
C10=O11	1.223
C10-C12	1.537
C12-C13	1.527
C13-C14	1.524
C14-C15	1.542
C15-S16	1.808
S16-C17	1.790
C17-O18	1.436
O18-C19	1.362
C19-F20	1.399
C19-N21	1.429
C8:C22	1.390
C22:C3	1.393
C17-C12	1.558
N21-C12	1.467
N1-H23	1.016
N1-H24	1.010
N2-H25	1.007
C4-H26	1.080
C5-H27	1.083
N7-H28	1.014
N7-H29	1.008
N9-H30	1.010
C13-H31	1.093
C13-H32	1.088
C14-H33	1.090
C14-H34	1.089
C15-H35	1.086
C15-H36	1.088
C17-H37	1.088
C19-H38	1.086
N21-H39	1.010
C22-H40	1.084

angle	value (degrees)
N1-N2-C3	118.7
N2-C3-C4	122.5
N2-C3-C22	119.2
C4-C3-C22	118.2
C3-C4-C5	120.1
C4-C5-C6	122.4
C5-C6-N7	121.7
C5-C6-C8	117.0
N7-C6-C8	121.2
C6-C8-N9	121.8
C6-C8-C22	120.8
N9-C8-C22	117.3
C8-N9-C10	126.9
N9-C10-O11	125.3